**Computed conformers (gas phase, atoms numbered as in the SMILES, hydrogens last, machine-learned potential, ±0.4 kJ/mol)**

O=CCCO

conformer  shape                                                                               ΔE (kJ/mol)
1          O1-C2-C3-C4 4°; C2-C3-C4-O5 -63°; C3-C4-O5-H11 67°; hydrogen bond O5-H···O1 2.20 Å  0.0
2          O1-C2-C3-C4 -1°; C2-C3-C4-O5 180°; C3-C4-O5-H11 179°                                9.4
3          O1-C2-C3-C4 16°; C2-C3-C4-O5 75°; C3-C4-O5-H11 -157°                                11.3
4          O1-C2-C3-C4 134°; C2-C3-C4-O5 -57°; C3-C4-O5-H11 -60°                               12.3
5          O1-C2-C3-C4 -1°; C2-C3-C4-O5 177°; C3-C4-O5-H11 72°                                 12.7

CS[C@@H](CC#N)N=O

conformer  shape                                                  ΔE (kJ/mol)
1          C1-S2-C3-C4 171°; S2-C3-C4-C5 -178°; S2-C3-N7-O8 99°   0.0
2          C1-S2-C3-C4 171°; S2-C3-C4-C5 -70°; S2-C3-N7-O8 99°    0.8
3          C1-S2-C3-C4 -53°; S2-C3-C4-C5 -63°; S2-C3-N7-O8 -104°  1.6
4          C1-S2-C3-C4 160°; S2-C3-C4-C5 -73°; S2-C3-N7-O8 -114°  4.9
5          C1-S2-C3-C4 -51°; S2-C3-C4-C5 -172°; S2-C3-N7-O8 109°  8.9

COc1cccc(NC(=O)CN)c1S[C@@H]1CCNC1

conformer  shape                                                                                                                         ΔE (kJ/mol)
1          C1-O2-C3-C4 -3°; C6-C7-N8-C9 -9°; C7-N8-C9-O10 7°; N8-C9-C11-N12 -10°; C9-C11-N12-H29 -87°; hydrogen bond N8-H···N12 2.12 Å   0.0
2          C1-O2-C3-C4 -1°; C6-C7-N8-C9 -2°; C7-N8-C9-O10 -1°; N8-C9-C11-N12 -11°; C9-C11-N12-H29 -87°; hydrogen bond N8-H···N12 2.11 Å  10.7
3          C1-O2-C3-C4 1°; C6-C7-N8-C9 7°; C7-N8-C9-O10 -2°; N8-C9-C11-N12 11°; C9-C11-N12-H29 86°; hydrogen bond N8-H···N12 2.12 Å      15.2
4          C1-O2-C3-C4 -3°; C6-C7-N8-C9 -1°; C7-N8-C9-O10 4°; N8-C9-C11-N12 -167°; C9-C11-N12-H29 66°                                    18.3

C[C@@H](N)C[S@@](C)=O

conformer  shape                                                                                   ΔE (kJ/mol)
1          C1-C2-N3-H12 -175°; C1-C2-C4-S5 173°; C2-C4-S5-C6 -179°                                 0.0
2          C1-C2-N3-H12 -59°; C1-C2-C4-S5 165°; C2-C4-S5-C6 -75°; hydrogen bond N3-H···O7 2.14 Å   0.2
3          C1-C2-N3-H12 -51°; C1-C2-C4-S5 -50°; C2-C4-S5-C6 -167°; hydrogen bond N3-H···O7 2.18 Å  2.7
4          C1-C2-N3-H12 -174°; C1-C2-C4-S5 175°; C2-C4-S5-C6 -171°                                 3.5
5          C1-C2-N3-H12 54°; C1-C2-C4-S5 171°; C2-C4-S5-C6 -67°; hydrogen bond N3-H···O7 2.13 Å    3.9